**Electron affinities of radicals, computed (gas phase, 298.15 K, ±0.5 kcal/mol)**

radical: anion, electron affinity (kcal/mol)
NC1C(F)CC1N[O]: NC1C(F)CC1N[O-], 18.4
NC1C(F)CC1[N]O: NC1C(F)CC1[N-]O, 18.5
[NH]C12CCCC1OCC2: [NH-]C12CCCC1OCC2, 24.8
[NH]C12CCCCC1C(Cl)CCC2: [NH-]C12CCCCC1C(Cl)CCC2, 31.4
[NH]C1C(F)CC1NO: [NH-]C1C(F)CC1NO, 35.1
NC1C(Cl)CSC1NC(=O)[C]1CCCCC1: NC1C(Cl)CSC1NC(=O)[C-]1CCCCC1, 39.3
NC12SSCC1[N]CC2CCO: NC12SSCC1[N-]CC2CCO, 40.9
[NH]C1(O)CC(F)C1N: [NH-]C1(O)CC(F)C1N, 42.4
[NH]C1C(Cl)CSC1NC(=O)C1CCCCC1: [NH-]C1C(Cl)CSC1NC(=O)C1CCCCC1, 46.0
NC1([S])CCCN1: NC1([S-])CCCN1, 51.7
NC1C(Cl)CSC1[N]C(=O)C1CCCCC1: NC1C(Cl)CSC1[N-]C(=O)C1CCCCC1, 74.6